# Calculated electron affinities of radicals (gas phase, 298.15 K, from a machine-learned potential, ±1.8 kJ/mol)

radical,anion,electron affinity (kJ/mol)
N#C[CH]C1CC1,N#C[CH-]C1CC1,130
N#C[C]1CC1,N#C[C-]1CC1,166
N#C[C]1CC1CO,N#C[C-]1CC1CO,219
N#CCC1C[C]1C(=O)O,N#CCC1C[C-]1C(=O)O,224
N#CC1CC1C[O],N#CC1CC1C[O-],244
N#CCC1CC1C([O])=O,N#CCC1CC1C(=O)[O-],372